## Computed bond dissociation enthalpies (isolated molecules, 298.15 K, machine-learned potential, ±2 kJ/mol)

### CSC1CCCC1C=O

{"bond": "C-H", "radicals_formed": "CSC1C[CH]CC1C=O + [H] (hydrogen atom)", "bond_dissociation_enthalpy_kj_per_mol": 408}
{"bond": "C-H", "radicals_formed": "CSC1[CH]CCC1C=O + [H] (hydrogen atom)", "bond_dissociation_enthalpy_kj_per_mol": 407}
{"bond": "C-H", "radicals_formed": "CSC1CC[CH]C1C=O + [H] (hydrogen atom)", "bond_dissociation_enthalpy_kj_per_mol": 406}
{"bond": "C-H", "radicals_formed": "[CH2]SC1CCCC1C=O + [H] (hydrogen atom)", "bond_dissociation_enthalpy_kj_per_mol": 394}
{"bond": "C-H", "radicals_formed": "CS[C]1CCCC1C=O + [H] (hydrogen atom)", "bond_dissociation_enthalpy_kj_per_mol": 375}
{"bond": "C-H", "radicals_formed": "CSC1CCCC1[C]=O + [H] (hydrogen atom)", "bond_dissociation_enthalpy_kj_per_mol": 373}
{"bond": "C-H", "radicals_formed": "CSC1CCC[C]1C=O + [H] (hydrogen atom)", "bond_dissociation_enthalpy_kj_per_mol": 361}
{"bond": "C-C", "radicals_formed": "CSC1[CH]CCC1 + [CH]=O (formyl radical)", "bond_dissociation_enthalpy_kj_per_mol": 337}
{"bond": "C-S", "radicals_formed": "[CH3] (methyl radical) + O=CC1CCCC1[S]", "bond_dissociation_enthalpy_kj_per_mol": 311}
{"bond": "C-S", "radicals_formed": "C[S] + O=CC1[CH]CCC1", "bond_dissociation_enthalpy_kj_per_mol": 295}

### CSC1CCCC1CN

{"bond": "N-H", "radicals_formed": "CSC1CCCC1C[NH] + [H] (hydrogen atom)", "bond_dissociation_enthalpy_kj_per_mol": 414}
{"bond": "C-H", "radicals_formed": "CSC1CC[CH]C1CN + [H] (hydrogen atom)", "bond_dissociation_enthalpy_kj_per_mol": 405}
{"bond": "C-H", "radicals_formed": "CSC1C[CH]CC1CN + [H] (hydrogen atom)", "bond_dissociation_enthalpy_kj_per_mol": 404}
{"bond": "C-H", "radicals_formed": "CSC1[CH]CCC1CN + [H] (hydrogen atom)", "bond_dissociation_enthalpy_kj_per_mol": 400}
{"bond": "C-H", "radicals_formed": "CSC1CCC[C]1CN + [H] (hydrogen atom)", "bond_dissociation_enthalpy_kj_per_mol": 392}
{"bond": "C-H", "radicals_formed": "[CH2]SC1CCCC1CN + [H] (hydrogen atom)", "bond_dissociation_enthalpy_kj_per_mol": 391}
{"bond": "C-H", "radicals_formed": "CSC1CCCC1[CH]N + [H] (hydrogen atom)", "bond_dissociation_enthalpy_kj_per_mol": 382}
{"bond": "C-H", "radicals_formed": "CS[C]1CCCC1CN + [H] (hydrogen atom)", "bond_dissociation_enthalpy_kj_per_mol": 376}
{"bond": "C-N", "radicals_formed": "[CH2]C1CCCC1SC + [NH2] (amino radical)", "bond_dissociation_enthalpy_kj_per_mol": 361}
{"bond": "C-C", "radicals_formed": "CSC1[CH]CCC1 + [CH2]N", "bond_dissociation_enthalpy_kj_per_mol": 331}
{"bond": "C-S", "radicals_formed": "[CH3] (methyl radical) + NCC1CCCC1[S]", "bond_dissociation_enthalpy_kj_per_mol": 304}
{"bond": "C-S", "radicals_formed": "C[S] + NCC1[CH]CCC1", "bond_dissociation_enthalpy_kj_per_mol": 296}

### CSC1CCCC1CO

{"bond": "O-H", "radicals_formed": "CSC1CCCC1C[O] + [H] (hydrogen atom)", "bond_dissociation_enthalpy_kj_per_mol": 442}
{"bond": "C-H", "radicals_formed": "CSC1CC[CH]C1CO + [H] (hydrogen atom)", "bond_dissociation_enthalpy_kj_per_mol": 405}
{"bond": "C-H", "radicals_formed": "CSC1C[CH]CC1CO + [H] (hydrogen atom)", "bond_dissociation_enthalpy_kj_per_mol": 404}
{"bond": "C-H", "radicals_formed": "CSC1[CH]CCC1CO + [H] (hydrogen atom)", "bond_dissociation_enthalpy_kj_per_mol": 402}
{"bond": "C-O", "radicals_formed": "[CH2]C1CCCC1SC + [OH] (hydroxyl radical)", "bond_dissociation_enthalpy_kj_per_mol": 401}
{"bond": "C-H", "radicals_formed": "[CH2]SC1CCCC1CO + [H] (hydrogen atom)", "bond_dissociation_enthalpy_kj_per_mol": 395}
{"bond": "C-H", "radicals_formed": "CSC1CCCC1[CH]O + [H] (hydrogen atom)", "bond_dissociation_enthalpy_kj_per_mol": 395}
{"bond": "C-H", "radicals_formed": "CSC1CCC[C]1CO + [H] (hydrogen atom)", "bond_dissociation_enthalpy_kj_per_mol": 394}
{"bond": "C-H", "radicals_formed": "CS[C]1CCCC1CO + [H] (hydrogen atom)", "bond_dissociation_enthalpy_kj_per_mol": 378}
{"bond": "C-C", "radicals_formed": "CSC1[CH]CCC1 + [CH2]O", "bond_dissociation_enthalpy_kj_per_mol": 354}
{"bond": "C-S", "radicals_formed": "[CH3] (methyl radical) + OCC1CCCC1[S]", "bond_dissociation_enthalpy_kj_per_mol": 311}
{"bond": "C-S", "radicals_formed": "C[S] + OCC1[CH]CCC1", "bond_dissociation_enthalpy_kj_per_mol": 300}

### CSC1CCCC1F

{"bond": "C-F", "radicals_formed": "CSC1[CH]CCC1 + [F] (fluorine atom)", "bond_dissociation_enthalpy_kj_per_mol": 470}
{"bond": "C-H", "radicals_formed": "CSC1CCC[C]1F + [H] (hydrogen atom)", "bond_dissociation_enthalpy_kj_per_mol": 409}
{"bond": "C-H", "radicals_formed": "CSC1CC[CH]C1F + [H] (hydrogen atom)", "bond_dissociation_enthalpy_kj_per_mol": 409}
{"bond": "C-H", "radicals_formed": "CSC1C[CH]CC1F + [H] (hydrogen atom)", "bond_dissociation_enthalpy_kj_per_mol": 406}
{"bond": "C-H", "radicals_formed": "CSC1[CH]CCC1F + [H] (hydrogen atom)", "bond_dissociation_enthalpy_kj_per_mol": 404}
{"bond": "C-H", "radicals_formed": "[CH2]SC1CCCC1F + [H] (hydrogen atom)", "bond_dissociation_enthalpy_kj_per_mol": 391}
{"bond": "C-H", "radicals_formed": "CS[C]1CCCC1F + [H] (hydrogen atom)", "bond_dissociation_enthalpy_kj_per_mol": 378}
{"bond": "C-S", "radicals_formed": "[CH3] (methyl radical) + FC1CCCC1[S]", "bond_dissociation_enthalpy_kj_per_mol": 310}
{"bond": "C-S", "radicals_formed": "C[S] + FC1[CH]CCC1", "bond_dissociation_enthalpy_kj_per_mol": 295}

### CSC1CCCC1N

{"bond": "N-H", "radicals_formed": "CSC1CCCC1[NH] + [H] (hydrogen atom)", "bond_dissociation_enthalpy_kj_per_mol": 422}
{"bond": "C-H", "radicals_formed": "CSC1CC[CH]C1N + [H] (hydrogen atom)", "bond_dissociation_enthalpy_kj_per_mol": 408}
{"bond": "C-H", "radicals_formed": "CSC1C[CH]CC1N + [H] (hydrogen atom)", "bond_dissociation_enthalpy_kj_per_mol": 406}
{"bond": "C-H", "radicals_formed": "CSC1[CH]CCC1N + [H] (hydrogen atom)", "bond_dissociation_enthalpy_kj_per_mol": 402}
{"bond": "C-H", "radicals_formed": "[CH2]SC1CCCC1N + [H] (hydrogen atom)", "bond_dissociation_enthalpy_kj_per_mol": 391}
{"bond": "C-H", "radicals_formed": "CS[C]1CCCC1N + [H] (hydrogen atom)", "bond_dissociation_enthalpy_kj_per_mol": 384}
{"bond": "C-H", "radicals_formed": "CSC1CCC[C]1N + [H] (hydrogen atom)", "bond_dissociation_enthalpy_kj_per_mol": 371}
{"bond": "C-N", "radicals_formed": "CSC1[CH]CCC1 + [NH2] (amino radical)", "bond_dissociation_enthalpy_kj_per_mol": 353}
{"bond": "C-S", "radicals_formed": "[CH3] (methyl radical) + NC1CCCC1[S]", "bond_dissociation_enthalpy_kj_per_mol": 308}
{"bond": "C-S", "radicals_formed": "C[S] + NC1[CH]CCC1", "bond_dissociation_enthalpy_kj_per_mol": 300}

### CSC1CCCC1S

{"bond": "C-H", "radicals_formed": "CSC1CC[CH]C1S + [H] (hydrogen atom)", "bond_dissociation_enthalpy_kj_per_mol": 407}
{"bond": "C-H", "radicals_formed": "CSC1C[CH]CC1S + [H] (hydrogen atom)", "bond_dissociation_enthalpy_kj_per_mol": 405}
{"bond": "C-H", "radicals_formed": "CSC1[CH]CCC1S + [H] (hydrogen atom)", "bond_dissociation_enthalpy_kj_per_mol": 401}
{"bond": "C-H", "radicals_formed": "[CH2]SC1CCCC1S + [H] (hydrogen atom)", "bond_dissociation_enthalpy_kj_per_mol": 393}
{"bond": "C-H", "radicals_formed": "CS[C]1CCCC1S + [H] (hydrogen atom)", "bond_dissociation_enthalpy_kj_per_mol": 372}
{"bond": "C-H", "radicals_formed": "CSC1CCC[C]1S + [H] (hydrogen atom)", "bond_dissociation_enthalpy_kj_per_mol": 371}
{"bond": "S-H", "radicals_formed": "CSC1CCCC1[S] + [H] (hydrogen atom)", "bond_dissociation_enthalpy_kj_per_mol": 364}
{"bond": "C-S", "radicals_formed": "[CH3] (methyl radical) + [S]C1CCCC1S", "bond_dissociation_enthalpy_kj_per_mol": 308}
{"bond": "C-S", "radicals_formed": "CSC1[CH]CCC1 + [SH] (sulfanyl radical)", "bond_dissociation_enthalpy_kj_per_mol": 302}
{"bond": "C-S", "radicals_formed": "C[S] + SC1[CH]CCC1", "bond_dissociation_enthalpy_kj_per_mol": 294}

### CSC1CCCC1SC

{"bond": "C-H", "radicals_formed": "CSC1C[CH]CC1SC + [H] (hydrogen atom)", "bond_dissociation_enthalpy_kj_per_mol": 406}
{"bond": "C-H", "radicals_formed": "CSC1[CH]CCC1SC + [H] (hydrogen atom)", "bond_dissociation_enthalpy_kj_per_mol": 401}
{"bond": "C-H", "radicals_formed": "[CH2]SC1CCCC1SC + [H] (hydrogen atom)", "bond_dissociation_enthalpy_kj_per_mol": 392}
{"bond": "C-H", "radicals_formed": "CS[C]1CCCC1SC + [H] (hydrogen atom)", "bond_dissociation_enthalpy_kj_per_mol": 375}
{"bond": "C-S", "radicals_formed": "[CH3] (methyl radical) + CSC1CCCC1[S]", "bond_dissociation_enthalpy_kj_per_mol": 308}
{"bond": "C-S", "radicals_formed": "C[S] + CSC1[CH]CCC1", "bond_dissociation_enthalpy_kj_per_mol": 295}

### FC1CCCC1C1CC1

{"bond": "C-F", "radicals_formed": "[F] (fluorine atom) + [CH]1CCCC1C1CC1", "bond_dissociation_enthalpy_kj_per_mol": 471}
{"bond": "C-H", "radicals_formed": "FC1CCCC1C1[CH]C1 + [H] (hydrogen atom)", "bond_dissociation_enthalpy_kj_per_mol": 455}
{"bond": "C-H", "radicals_formed": "FC1CCCC1[C]1CC1 + [H] (hydrogen atom)", "bond_dissociation_enthalpy_kj_per_mol": 444}
{"bond": "C-H", "radicals_formed": "F[C]1CCCC1C1CC1 + [H] (hydrogen atom)", "bond_dissociation_enthalpy_kj_per_mol": 414}
{"bond": "C-H", "radicals_formed": "FC1[CH]CCC1C1CC1 + [H] (hydrogen atom)", "bond_dissociation_enthalpy_kj_per_mol": 407}
{"bond": "C-H", "radicals_formed": "FC1CC[CH]C1C1CC1 + [H] (hydrogen atom)", "bond_dissociation_enthalpy_kj_per_mol": 407}
{"bond": "C-H", "radicals_formed": "FC1C[CH]CC1C1CC1 + [H] (hydrogen atom)", "bond_dissociation_enthalpy_kj_per_mol": 404}
{"bond": "C-C", "radicals_formed": "FC1[CH]CCC1 + [CH]1CC1", "bond_dissociation_enthalpy_kj_per_mol": 401}
{"bond": "C-H", "radicals_formed": "FC1CCC[C]1C1CC1 + [H] (hydrogen atom)", "bond_dissociation_enthalpy_kj_per_mol": 389}